## Bird cut from silicon, H36Si29, heated, 1.5 ps at each temperature, computed

temperature (K)	bonds left from before heating	pieces	outcome
300	100%	1	holds its shape
700	100%	1	holds its shape
1100	100%	1	bends but holds
1600	100%	1	holds its shape
2200	100%	1	holds its shape

---

## Car cut from different solids and heated, 1.5 ps at each temperature

cut from           atoms       300 K                         700 K                         1100 K                        1600 K                                 2200 K
zinc oxide         Zn13O13     bends but holds               bends but holds               rearranges                    rearranges                             rearranges
gold               Au60        loses its shape without heat  loses its shape without heat  loses its shape without heat  loses its shape without heat           loses its shape without heat
magnesium oxide    Mg24O24     loses its shape without heat  loses its shape without heat  loses its shape without heat  loses its shape without heat           loses its shape without heat
germanium          Ge51H68     holds its shape               holds its shape               holds its shape               holds its shape                        holds its shape
calcium oxide      Ca25O25     loses its shape without heat  loses its shape without heat  loses its shape without heat  loses its shape without heat           loses its shape without heat
silicon            H36Si24     holds its shape               holds its shape               bends but holds               holds its shape                        bends but holds
silver             Ag68        loses its shape without heat  loses its shape without heat  loses its shape without heat  loses its shape without heat           loses its shape without heat
potassium bromide  K27Br27     loses its shape without heat  loses its shape without heat  loses its shape without heat  loses its shape without heat           loses its shape without heat
copper             Cu50        loses its shape without heat  loses its shape without heat  loses its shape without heat  loses its shape without heat           loses its shape without heat
zinc sulfide       Zn15S15     loses its shape without heat  loses its shape without heat  loses its shape without heat  loses its shape without heat           loses its shape without heat
table salt         Na27Cl27    loses its shape without heat  loses its shape without heat  loses its shape without heat  loses its shape without heat           loses its shape without heat
silicon carbide    C21H52Si20  holds its shape               bends but holds               holds its shape               holds its shape                        bends but holds
lithium fluoride   Li25F25     bends but holds               bends but holds               rearranges                    loses its order and draws into a ball  loses its order and sheds a piece
copper chloride    Cu14Cl14    loses its shape without heat  loses its shape without heat  loses its shape without heat  loses its shape without heat           loses its shape without heat
silver chloride    Ag21Cl21    loses its shape without heat  loses its shape without heat  loses its shape without heat  loses its shape without heat           loses its shape without heat

---

## House cut from gold, Au42, heated, 1.5 ps at each temperature

| temperature (K) | bonds left from before heating | pieces | outcome |
| --- | --- | --- | --- |
| 300 | 100% | 1 | bends but holds |
| 700 | 99% | 1 | bends but holds |
| 1100 | 94% | 1 | holds its shape |
| 1600 | 76% | 1 | rearranges |
| 2200 | 59% | 1 | loses its order |

Relaxed (Å):
Au -4.00 -2.28 2.88
Au -3.51 -2.10 5.56
Au -4.11 -0.09 1.26
Au -4.63 0.05 4.10
Au -4.39 0.35 6.89
Au -4.44 2.29 2.52
Au -4.62 2.55 5.22
Au -3.64 4.27 0.89
Au -3.48 4.68 3.72
Au -4.51 2.97 7.87
Au -2.02 -1.95 0.95
Au -1.46 -2.82 3.62
Au -2.33 -1.12 7.97
Au -1.84 0.01 2.77
Au -2.08 0.16 5.55
Au -2.33 1.90 0.68
Au -2.03 2.43 4.00
Au -2.10 1.79 7.92
Au -1.27 4.49 2.08
Au -2.57 4.09 6.29
Au 0.52 -2.13 1.91
Au -0.86 -2.67 6.21
Au -0.02 -2.43 8.74
Au -0.21 0.17 0.42
Au 0.29 -0.54 4.43
Au 0.10 0.20 8.22
Au 0.36 1.69 2.88
Au -0.03 1.83 5.80
Au 0.04 2.61 9.45
Au 0.12 2.98 0.33
Au -0.47 4.71 4.64
Au -0.02 4.14 7.25
Au 2.26 -1.08 0.20
Au 1.31 -2.97 4.38
Au 1.61 -1.45 6.71
Au 2.58 -0.48 2.89
Au 2.64 0.68 5.39
Au 2.29 1.52 0.86
Au 3.19 2.24 3.27
Au 2.00 2.07 7.62
Au 1.37 4.18 2.62
Au 2.01 3.60 5.29

---

## Letter cut from gold, Au32

Root-mean-square spreads of the atoms along three axes (Å): as cut 5.1 × 2.9 × 1.0, relaxed 3.5 × 2.2 × 1.3

Energy released: 17.5 eV, error not measured

---

## Rocket cut from gallium nitride, Ga12N12

Root-mean-square spreads of the atoms along three axes (Å): as cut 4.4 × 1.9 × 1.2, relaxed 5.0 × 2.4 × 0.5

Energy released: 11.8 eV, ±2%

---

## Snake cut from cubic boron nitride, B11H40N11, heated, 1.5 ps at each temperature

| temperature (K) | bonds left from before heating | pieces | outcome |
| --- | --- | --- | --- |
| 300 | 100% | 1 | holds its shape |
| 700 | 100% | 1 | bends but holds |
| 1100 | 100% | 1 | holds its shape |
| 1600 | 100% | 1 | holds its shape |
| 2200 | 84% | 6 | breaks up |

Pieces at the end of 2200 K: B4H14N4, B3H10N3, BH5N2, 2 BH4N and BH3